Computed electron affinities of radicals (gas phase, 298.15 K, from a machine-learned potential, ±0.6 kcal/mol)

radical: anion | electron affinity (kcal/mol)
CC(=O)[C]1CCC(=O)C(S(C)(=O)=O)C1: CC(=O)[C-]1CCC(=O)C(S(C)(=O)=O)C1 | 50.4
CC(=O)C1C[CH]C(=O)C(S(C)(=O)=O)C1: CC(=O)C1C[CH-]C(=O)C(S(C)(=O)=O)C1 | 55.5
[CH2]C(=O)C1CCC(=O)C(S(C)(=O)=O)C1: [CH2-]C(=O)C1CCC(=O)C(S(C)(=O)=O)C1 | 58.1
[CH2]S(=O)(=O)C1CC(C(C)=O)CCC1=O: [CH2-]S(=O)(=O)C1CC(C(C)=O)CCC1=O | 63.0
CC(=O)C1CCC(=O)[C](S(C)(=O)=O)C1: CC(=O)C1CCC(=O)[C-](S(C)(=O)=O)C1 | 71.3